# Calculated conformers (isolated molecules, atoms numbered as in the SMILES, hydrogens last, ±0.004 eV)

## O=C(OC1(Cl)CCCC1)c1nnnc2nnsc12

conformer	shape	ΔE (eV)
1	O1-C2-O3-C4 2°; C2-O3-C4-Cl5 69°; O1-C2-C10-N11 178°	0.000
2	O1-C2-O3-C4 1°; C2-O3-C4-Cl5 65°; O1-C2-C10-N11 176°	0.022
3	O1-C2-O3-C4 -2°; C2-O3-C4-Cl5 -68°; O1-C2-C10-N11 -177°	0.028
4	O1-C2-O3-C4 -4°; C2-O3-C4-Cl5 -69°; O1-C2-C10-N11 -9°	0.101
5	O1-C2-O3-C4 0°; C2-O3-C4-Cl5 -176°; O1-C2-C10-N11 179°	0.113

## O=C(O[C@@]1(F)C[C@@H](Cl)N[C@@H]1CO)c1ccoc1

conformer	shape	ΔE (eV)
1	O1-C2-O3-C4 -2°; C2-O3-C4-F5 70°; N9-C10-C11-O12 64°; C10-C11-O12-H25 83°; O1-C2-C13-C14 -5°	0.000
2	O1-C2-O3-C4 0°; C2-O3-C4-F5 67°; N9-C10-C11-O12 -48°; C10-C11-O12-H25 46°; O1-C2-C13-C14 174°; hydrogen bond O12-H···N9 2.24 Å	0.027
3	O1-C2-O3-C4 -1°; C2-O3-C4-F5 -177°; N9-C10-C11-O12 68°; C10-C11-O12-H25 -173°; O1-C2-C13-C14 -2°	0.156
4	O1-C2-O3-C4 4°; C2-O3-C4-F5 67°; N9-C10-C11-O12 -50°; C10-C11-O12-H25 -79°; O1-C2-C13-C14 -179°	0.178
5	O1-C2-O3-C4 4°; C2-O3-C4-F5 67°; N9-C10-C11-O12 57°; C10-C11-O12-H25 78°; O1-C2-C13-C14 -1°	0.192

## O=C(O[C@@]1(F)C[C@@H](Cl)N[C@H]1CO)c1ccoc1

conformer	shape	ΔE (eV)
1	O1-C2-O3-C4 5°; C2-O3-C4-F5 65°; N9-C10-C11-O12 51°; C10-C11-O12-H25 -59°; O1-C2-C13-C14 -3°	0.000
2	O1-C2-O3-C4 4°; C2-O3-C4-F5 66°; N9-C10-C11-O12 51°; C10-C11-O12-H25 -60°; O1-C2-C13-C14 175°	0.016
3	O1-C2-O3-C4 0°; C2-O3-C4-F5 -70°; N9-C10-C11-O12 54°; C10-C11-O12-H25 -61°; O1-C2-C13-C14 1°	0.030
4	O1-C2-O3-C4 5°; C2-O3-C4-F5 66°; N9-C10-C11-O12 -54°; C10-C11-O12-H25 50°; O1-C2-C13-C14 0°; hydrogen bond O12-H···N9 2.27 Å	0.043
5	O1-C2-O3-C4 5°; C2-O3-C4-F5 66°; N9-C10-C11-O12 -54°; C10-C11-O12-H25 50°; O1-C2-C13-C14 179°; hydrogen bond O12-H···N9 2.27 Å	0.057